**Electron affinities of radicals (computed, gas phase, 298.15 K, from a machine-learned potential, ±0.02 eV)**

radical: anion, electron affinity (eV)
N[C](N)C(=O)OCC1CC1: N[C-](N)C(=O)OCC1CC1, 0.749
N[C](N)C(=O)OCF: N[C-](N)C(=O)OCF, 1.042
N[C](N)C(=O)OCC(F)(F)F: N[C-](N)C(=O)OCC(F)(F)F, 1.086
N[C](N)C(=O)OCCO: N[C-](N)C(=O)OCCO, 1.167
N[C](N)C(=O)OC[N+](=O)[O-]: N[C-](N)C(=O)OC[N+](=O)[O-], 1.323
N[C](F)C(=O)OCS: N[C-](F)C(=O)OCS, 1.469
[NH]C(N)C(=O)OCC1CC1: [NH-]C(N)C(=O)OCC1CC1, 1.538
N[C](F)C(=O)OCCO: N[C-](F)C(=O)OCCO, 1.587
[NH]C(N)C(=O)OCF: [NH-]C(N)C(=O)OCF, 1.736
N[C](F)C(=O)OC[N+](=O)[O-]: N[C-](F)C(=O)OC[N+](=O)[O-], 1.794
[NH]C(N)C(=O)OCC(F)(F)F: [NH-]C(N)C(=O)OCC(F)(F)F, 1.829
[NH]C(N)C(=O)OC[N+](=O)[O-]: [NH-]C(N)C(=O)OC[N+](=O)[O-], 1.994
[NH]C(N)C(=O)OCCO: [NH-]C(N)C(=O)OCCO, 2.213
NC(N)C(=O)OCC[O]: NC(N)C(=O)OCC[O-], 2.239
NC(F)C(=O)OCC[O]: NC(F)C(=O)OCC[O-], 2.259
NC(F)C(=O)OC[S]: NC(F)C(=O)OC[S-], 2.604